**Tautomers, calculated (isolated molecules, 298.15 K, machine-learned potential, ±0.4 kcal/mol)**

tautomer A: tautomer B, ΔH (A to B) (kcal/mol), ΔG (A to B) (kcal/mol), B at equilibrium (%)
FCc1cc[nH]n1: FCc1ccn[nH]1, 0.7, 0.8, 22
CCC(=N)CCl: CC=C(N)CCl, 0.8, 0.4, 32
CCC(=N)CCl: CCC(N)=CCl, -0.2, 0.1, 45
CC(=O)OCS(N)(=O)=O: C=C(O)OCS(N)(=O)=O, 25.5, 26.2, <1
CC(=O)CC(C)CN: C=C(O)CC(C)CN, 9.9, 11.2, <1
CC(=O)CC(C)CN: CC(O)=CC(C)CN, 8.5, 9.3, <1
C#CCC(=O)SC: C#CC=C(O)SC, 12.9, 13.1, <1
O=C(O)CC1CCC1: OC(O)=CC1CCC1, 25.6, 25.2, <1
CC(=O)Nc1nncs1: CC(O)=Nc1nncs1, 4.5, 5.3, <1
CC(=O)Nc1nncs1: C=C(O)Nc1nncs1, 23.7, 24.2, <1
CC(=O)Nc1nncs1: C=C(O)N=c1[nH]ncs1, 26.9, 27.4, <1
CC(=O)Nc1nncs1: CC(=O)N=c1[nH]ncs1, 4.7, 5.1, <1
COc1nc(S)no1: COc1nc(=S)[nH]o1, 9.8, 10.1, <1